## Conformers (computed, gas phase, atoms numbered as in the SMILES, hydrogens last, ±0.4 kJ/mol)

### CC(C)[C@H]1CCC[C@H]2N[C@H]2C1

conformer	shape	ΔE (kJ/mol)
1	C1-C2-C4-C5 164°	0.0
2	C1-C2-C4-C5 44°	4.4
3	C1-C2-C4-C5 65°	6.6
4	C1-C2-C4-C5 58°	9.1
5	C1-C2-C4-C5 175°	17.4

### CC(C)[C@H]1CCC[C@@H]2N[C@H]2C1

conformer	shape	ΔE (kJ/mol)
1	C1-C2-C4-C5 -64°	0.0
2	C1-C2-C4-C5 71°	0.7
3	C1-C2-C4-C5 -55°	1.9
4	C1-C2-C4-C5 -169°	4.7
5	C1-C2-C4-C5 166°	5.1

### C#C[C@H]1CC[C@H](CCl)C1=O

conformer	shape	ΔE (kJ/mol)
1	C5-C6-C7-Cl8 -58°	0.0
2	C5-C6-C7-Cl8 65°	1.2
3	C5-C6-C7-Cl8 -53°	2.9
4	C5-C6-C7-Cl8 69°	5.0
5	C5-C6-C7-Cl8 160°	13.1

### C#C[C@H]1CC[C@@H](CCl)C1=O

conformer	shape	ΔE (kJ/mol)
1	C5-C6-C7-Cl8 -66°	0.0
2	C5-C6-C7-Cl8 56°	2.3
3	C5-C6-C7-Cl8 -68°	3.0
4	C5-C6-C7-Cl8 -161°	12.5
5	C5-C6-C7-Cl8 -178°	15.1